# Bond lengths and angles of FC(F)Oc1ncc2ncncc2n1, computed (gas phase, atoms numbered as in the SMILES, hydrogens last)

| bond | length (Å) |
| --- | --- |
| F1-C2 | 1.341 |
| C2-F3 | 1.332 |
| C2-O4 | 1.384 |
| O4-C5 | 1.350 |
| C5:N6 | 1.358 |
| N6:C7 | 1.306 |
| C7:C8 | 1.421 |
| C8:N9 | 1.356 |
| N9:C10 | 1.312 |
| C10:N11 | 1.362 |
| N11:C12 | 1.311 |
| C12:C13 | 1.415 |
| C13:N14 | 1.361 |
| N14:C5 | 1.302 |
| C13:C8 | 1.396 |

| angle | value (degrees) |
| --- | --- |
| F1-C2-F3 | 108.0 |
| F1-C2-O4 | 109.7 |
| F3-C2-O4 | 105.7 |
| C2-O4-C5 | 116.8 |
| O4-C5-N6 | 111.5 |
| O4-C5-N14 | 119.7 |
| N6-C5-N14 | 128.8 |
| C5-N6-C7 | 116.0 |
| N6-C7-C8 | 122.0 |
| C7-C8-N9 | 121.2 |
| C7-C8-C13 | 116.1 |
| N9-C8-C13 | 122.6 |
| C8-N9-C10 | 115.3 |
| N9-C10-N11 | 127.4 |